**Bond lengths and angles of CS(=O)(=O)CS(=O)(=O)c1ccc2snnc2c1, calculated (gas phase, atoms numbered as in the SMILES, hydrogens last)**

bond: length (Å)
C1-S2: 1.760
S2=O3: 1.431
S2=O4: 1.432
S2-C5: 1.790
C5-S6: 1.792
S6=O7: 1.430
S6=O8: 1.432
S6-C9: 1.759
C9:C10: 1.408
C10:C11: 1.378
C11:C12: 1.402
C12:S13: 1.704
S13:N14: 1.722
N14:N15: 1.266
N15:C16: 1.382
C16:C17: 1.397
C17:C9: 1.380
C16:C12: 1.404
C1-H18: 1.086
C1-H19: 1.088
C1-H20: 1.085
C5-H21: 1.090
C5-H22: 1.090
C10-H23: 1.079
C11-H24: 1.079
C17-H25: 1.081

angle: value (degrees)
C1-S2-O3: 108.7
C1-S2-O4: 108.9
C1-S2-C5: 104.4
O3-S2-O4: 120.3
O3-S2-C5: 105.2
O4-S2-C5: 108.1
S2-C5-S6: 117.8
C5-S6-O7: 104.6
C5-S6-O8: 108.0
C5-S6-C9: 105.2
O7-S6-O8: 121.0
O7-S6-C9: 108.2
O8-S6-C9: 108.8
S6-C9-C10: 119.5